Computed positions (Å), a relaxed molecule. Atoms in the order of the SMILES, hydrogens last

24
C8H11F5
F -2.023 -0.588 3.060
C -0.714 -0.712 2.710
F 0.013 -0.147 3.712
C -0.448 -0.009 1.405
C -1.310 -0.599 0.292
C -1.034 0.088 -1.040
C 0.447 -0.003 -1.399
C 0.726 0.670 -2.719
F 0.446 1.981 -2.690
F 0.000 0.138 -3.711
F 2.014 0.553 -3.073
C 1.316 0.585 -0.290
C 1.032 -0.100 1.042
H -0.475 -1.777 2.686
H -0.720 1.040 1.554
H -2.365 -0.508 0.548
H -1.092 -1.669 0.200
H -1.319 1.140 -0.972
H -1.641 -0.361 -1.826
H 0.715 -1.053 -1.547
H 1.104 1.654 -0.202
H 2.370 0.484 -0.545
H 1.318 -1.155 0.975
H 1.641 0.347 1.827

Bonds of each atom but hydrogen, with their lengths:
F1: C2 1.361
C2: F1 1.361, F3 1.361, C4 1.506, H14 1.092
F3: C2 1.361
C4: C2 1.506, C5 1.526, C13 1.527, H15 1.094
C5: C4 1.526, C6 1.524, H16 1.089, H17 1.096
C6: C5 1.524, C7 1.527, H18 1.092, H19 1.090
C7: C6 1.527, C8 1.508, C12 1.527, H20 1.094
C8: C7 1.508, F9 1.341, F10 1.339, F11 1.341
F9: C8 1.341
F10: C8 1.339
F11: C8 1.341
C12: C7 1.527, C13 1.525, H21 1.093, H22 1.089
C13: C4 1.527, C12 1.525, H23 1.095, H24 1.089

SMILES: FC(F)[C@@H]1CC[C@@H](C(F)(F)F)CC1